# Calculated isomers (gas phase, 298.15 K)

## C13H21BF2N2O5S (±1.4 kJ/mol)

{"isomer": "O=C(NB(O)O)[C@@H]1OCCC[C@H]1NC(=O)[C@]1(C(F)F)CCCCS1", "relative_enthalpy_kj_per_mol": 16}
{"isomer": "O=C(NB(O)O)[C@@H]1OCCC[C@@H]1NC(=O)[C@@]1(C(F)F)CCCCS1", "relative_enthalpy_kj_per_mol": 0}
{"isomer": "O=C(NB(O)O)[C@@H]1OCCC[C@H]1NC(=O)[C@@]1(C(F)F)CCCCS1", "relative_enthalpy_kj_per_mol": 9}
{"isomer": "O=C(NB(O)O)[C@@H]1OCCC[C@@H]1NC(=O)[C@]1(C(F)F)CCCCS1", "relative_enthalpy_kj_per_mol": 16}

## C10H12ClFN4O2S3 (±1.3 kJ/mol)

{"isomer": "O=S(=O)(Nc1ccnnn1)[C@@H]1SC[C@@H]2S[C@H](Cl)[C@H](F)C[C@H]21", "relative_enthalpy_kj_per_mol": 10}
{"isomer": "O=S(=O)(Nc1ccnnn1)[C@@H]1SC[C@@H]2S[C@H](Cl)[C@@H](F)C[C@@H]21", "relative_enthalpy_kj_per_mol": 21}
{"isomer": "O=S(=O)(Nc1ccnnn1)[C@@H]1SC[C@H]2S[C@@H](Cl)[C@@H](F)C[C@@H]12", "relative_enthalpy_kj_per_mol": 5}
{"isomer": "O=S(=O)(Nc1ccnnn1)[C@@H]1SC[C@@H]2S[C@@H](Cl)[C@H](F)C[C@H]21", "relative_enthalpy_kj_per_mol": 0}

## C5H11BrO2S (±1.7 kJ/mol)

{"isomer": "CC(C)(CBr)S(C)(=O)=O", "relative_enthalpy_kj_per_mol": 0}
{"isomer": "C[C@@H](CCBr)S(C)(=O)=O", "relative_enthalpy_kj_per_mol": 3}
{"isomer": "CC(C)(Br)CS(C)(=O)=O", "relative_enthalpy_kj_per_mol": 0}

## C6H4ClF3O2 (±0.9 kJ/mol)

{"isomer": "C=C/C=C(/Cl)C(=O)OC(F)(F)F", "relative_enthalpy_kj_per_mol": 11}
{"isomer": "C=C/C=C(\\Cl)C(=O)OC(F)(F)F", "relative_enthalpy_kj_per_mol": 0}

## C11H11F2N (±1 kJ/mol)

{"isomer": "FC(F)/C=C/[C@@H]1C[C@H]1c1ccncc1", "relative_enthalpy_kj_per_mol": 3}
{"isomer": "FC(F)/C=C\\[C@@H]1C[C@@H]1c1ccncc1", "relative_enthalpy_kj_per_mol": 9}
{"isomer": "FC(F)/C=C\\[C@@H]1C[C@H]1c1ccncc1", "relative_enthalpy_kj_per_mol": 4}
{"isomer": "FC(F)/C=C/[C@@H]1C[C@@H]1c1ccncc1", "relative_enthalpy_kj_per_mol": 0}

## C13H13NO3 (±1.1 kJ/mol)

{"isomer": "O=[N+]([O-])c1ccc(/C(=C\\[C@@H]2CO2)C2CC2)cc1", "relative_enthalpy_kj_per_mol": 1}
{"isomer": "O=[N+]([O-])c1ccc(/C(=C/[C@@H]2CO2)C2CC2)cc1", "relative_enthalpy_kj_per_mol": 0}

## C10H13NO6S (±3 kJ/mol)

{"isomer": "CO[C@@](O)(Cc1ccc([N+](=O)[O-])cc1)S(C)(=O)=O", "relative_enthalpy_kj_per_mol": 31}
{"isomer": "CS(=O)(=O)C[C@@H](O)[C@@H](O)c1ccc([N+](=O)[O-])cc1", "relative_enthalpy_kj_per_mol": 0}

## C15H14N4O3S2 (±1.4 kJ/mol)

{"isomer": "CS[C@@H]1S[C@@]2(O)C[C@H](C(=O)Oc3ccncn3)[C@H]2c2cnncc21", "relative_enthalpy_kj_per_mol": 0}
{"isomer": "CS[C@@H]1S[C@]2(O)C[C@@H](C(=O)Oc3ccncn3)[C@H]2c2cnncc21", "relative_enthalpy_kj_per_mol": 62}
{"isomer": "CS[C@@H]1S[C@@]2(O)C[C@H](C(=O)Oc3ccncn3)[C@@H]2c2cnncc21", "relative_enthalpy_kj_per_mol": 62}
{"isomer": "CS[C@@H]1S[C@@]2(O)C[C@@H](C(=O)Oc3ccncn3)[C@H]2c2cnncc21", "relative_enthalpy_kj_per_mol": 5}